Acidities, computed (isolated molecules, 298.15 K, from a machine-learned potential, ±2 kJ/mol):

Cc1ccc(CC(=O)NO)cc1:

| ion formed | atom | deprotonation enthalpy (kJ/mol) |
| --- | --- | --- |
| Cc1ccc(CC(=O)[N-]O)cc1 | N | 1428 |
| Cc1ccc([CH-]C(=O)NO)cc1 | C | 1462 |
| Cc1ccc(CC(=O)N[O-])cc1 | O | 1467 |

OCC(CO)CCl:

| ion formed | atom | deprotonation enthalpy (kJ/mol) |
| --- | --- | --- |
| [O-]CC(CO)CCl | O | 1481 |

NC(=O)C1CCCC1C(=O)O:

| ion formed | atom | deprotonation enthalpy (kJ/mol) |
| --- | --- | --- |
| NC(=O)C1CCCC1C(=O)[O-] | O | 1383 |
| NC(=O)[C-]1CCCC1C(=O)O | C | 1468 |
| NC(=O)C1CCC[C-]1C(=O)O | C | 1477 |

C=CC(OC=CC(=O)O)C(=O)O:

| ion formed | atom | deprotonation enthalpy (kJ/mol) |
| --- | --- | --- |
| C=CC(OC=CC(=O)O)C(=O)[O-] | O | 1353 |
| C=CC(OC=CC(=O)[O-])C(=O)O | O | 1365 |
| C=C[C-](OC=CC(=O)O)C(=O)O | C | 1414 |